Tautomers, calculated (gas phase, 298.15 K, machine-learned potential, ±0.02 eV)

| tautomer A | tautomer B | ΔH (A to B) (eV) | ΔG (A to B) (eV) |
| --- | --- | --- | --- |
| COC(=O)C1CCCC(N)C1 | COC(O)=C1CCCC(N)C1 | 1.199 | 1.176 |